Computed geometry and vibrations (gas phase, Å, at the energy minimum):

NC(=O)/C=C\OCB(O)O, C4H8BNO4:

18
C4H8BNO4
N -1.72 1.26 -0.38
C -2.12 0.76 0.85
O -2.85 1.40 1.59
C -1.55 -0.53 1.28
C -0.63 -1.26 0.63
O -0.21 -0.99 -0.63
C 1.21 -1.13 -0.82
B 1.98 0.23 -0.52
O 3.34 0.19 -0.58
O 1.35 1.39 -0.24
H -1.50 0.58 -1.09
H -2.27 2.05 -0.68
H -1.87 -0.87 2.25
H -0.19 -2.14 1.08
H 1.35 -1.42 -1.86
H 1.59 -1.95 -0.21
H 3.73 1.05 -0.41
H 0.38 1.36 -0.23

Vibrational wavenumbers, cm⁻¹: 48, 69, 88, 117, 190, 240, 314, 343, 380, 432, 442, 507, 533, 585, 604, 630, 732, 759, 778, 794, 844, 866, 909, 967, 998, 1030, 1082, 1110, 1161, 1242, 1281, 1324, 1350, 1413, 1440, 1461, 1475, 1615, 1681, 1760, 3037, 3104, 3140, 3228, 3547, 3673, 3689, 3853
Zero-point energy: 364 kJ/mol
Entropy at 298.15 K (vibrations below 60 cm^-1 counted as 60): 419.2 J/(mol K)
Rotational constants (GHz): 2.537, 0.748, 0.650

NC(=O)CO/C=C/Br, C4H6BrNO2:

14
C4H6BrNO2
N 2.38 -0.56 -0.56
C 1.86 0.55 -0.00
O 2.51 1.52 0.34
C 0.36 0.55 0.19
O -0.21 -0.66 -0.29
C -1.55 -0.78 -0.16
C -2.38 0.12 0.38
Br -4.22 -0.25 0.47
H 3.37 -0.61 -0.69
H 1.79 -1.33 -0.81
H 0.15 0.68 1.25
H -0.05 1.41 -0.35
H -1.91 -1.72 -0.54
H -2.09 1.08 0.77

Vibrational wavenumbers, cm⁻¹: 41, 78, 100, 182, 207, 261, 280, 304, 478, 495, 539, 582, 676, 760, 833, 910, 948, 1022, 1044, 1107, 1203, 1261, 1262, 1349, 1373, 1424, 1494, 1616, 1667, 1780, 3041, 3093, 3222, 3252, 3611, 3753
Zero-point energy: 271 kJ/mol
Entropy at 298.15 K (vibrations below 60 cm^-1 counted as 60): 403.3 J/(mol K)
Rotational constants (GHz): 6.667, 0.380, 0.360

NC(=O)CO/C=C\Br, C4H6BrNO2:

14
C4H6BrNO2
N 1.50 -0.33 -0.96
C 1.56 0.77 -0.17
O 2.30 1.71 -0.35
C 0.62 0.76 1.02
O -0.33 -0.30 0.99
C -1.45 -0.03 0.29
C -2.14 -0.97 -0.35
Br -1.55 -2.74 -0.44
H 0.89 -1.10 -0.73
H 2.13 -0.39 -1.74
H 0.13 1.74 1.08
H 1.22 0.62 1.92
H -1.80 1.00 0.30
H -3.07 -0.76 -0.85

Vibrational wavenumbers, cm⁻¹: 35, 57, 77, 143, 289, 318, 346, 427, 492, 517, 551, 624, 679, 730, 741, 873, 895, 990, 1058, 1098, 1146, 1229, 1314, 1345, 1377, 1404, 1481, 1618, 1690, 1775, 3068, 3138, 3156, 3258, 3588, 3730
Zero-point energy: 271 kJ/mol
Entropy at 298.15 K (vibrations below 60 cm^-1 counted as 60): 401.0 J/(mol K)
Rotational constants (GHz): 3.383, 0.617, 0.558

NC(=O)CO/C=C/CCO, C6H11NO3:

21
C6H11NO3
N 0.69 0.31 3.04
C 0.78 -0.87 2.40
O 0.24 -1.90 2.76
C 1.70 -0.87 1.18
O 1.84 0.40 0.57
C 0.79 0.81 -0.19
C -0.40 0.21 -0.34
C -1.45 0.77 -1.24
C -1.63 -0.08 -2.50
O -0.46 -0.08 -3.30
H 0.05 0.39 3.81
H 1.07 1.14 2.62
H 2.70 -1.15 1.52
H 1.34 -1.62 0.48
H 1.01 1.75 -0.67
H -0.62 -0.73 0.16
H -1.19 1.78 -1.54
H -2.41 0.81 -0.71
H -1.91 -1.10 -2.22
H -2.42 0.33 -3.12
H 0.27 -0.31 -2.73

Vibrational wavenumbers, cm⁻¹: 39, 55, 69, 88, 156, 217, 263, 308, 324, 342, 373, 384, 466, 511, 523, 560, 637, 672, 820, 875, 880, 923, 972, 980, 1029, 1047, 1096, 1106, 1139, 1187, 1219, 1252, 1290, 1322, 1358, 1367, 1379, 1384, 1402, 1430, 1481, 1490, 1521, 1618, 1704, 1777, 3008, 3037, 3073, 3090, 3108, 3133, 3170, 3198, 3605, 3743, 3806
Zero-point energy: 461 kJ/mol
Entropy at 298.15 K (vibrations below 60 cm^-1 counted as 60): 438.7 J/(mol K)
Rotational constants (GHz): 2.517, 0.604, 0.576